## Conformers (calculated, isolated molecules, atoms numbered as in the SMILES, hydrogens last, from a machine-learned potential, ±0.4 kJ/mol)

### FC[C@@H]1C=CCC[C@H]1Br

conformer  shape              ΔE (kJ/mol)
1          F1-C2-C3-C4 62°    0.0
2          F1-C2-C3-C4 -172°  12.8

19
FC[C@@H]1C=CCC[C@H]1Br conformer 1, 0.0 kJ/mol
F -0.364 1.193 -2.398
C -0.811 -0.102 -2.164
C -0.549 -0.485 -0.722
C -1.317 0.415 0.214
C -0.813 0.943 1.329
C 0.586 0.677 1.799
C 1.177 -0.550 1.110
C 0.935 -0.454 -0.383
Br 1.857 -1.923 -1.293
H -0.281 -0.762 -2.848
H -1.878 -0.124 -2.382
H -0.912 -1.513 -0.608
H -2.339 0.639 -0.072
H -1.431 1.600 1.928
H 0.596 0.534 2.880
H 1.210 1.554 1.601
H 0.698 -1.456 1.486
H 2.244 -0.632 1.311
H 1.391 0.446 -0.790

19
FC[C@@H]1C=CCC[C@H]1Br conformer 2, 12.8 kJ/mol
F 2.562 -1.147 -1.593
C 1.864 0.013 -1.319
C 0.428 -0.268 -0.907
C -0.273 1.069 -0.844
C -1.017 1.490 0.179
C -1.313 0.637 1.375
C -1.048 -0.833 1.069
C 0.319 -0.995 0.431
Br 0.680 -2.906 0.229
H 1.881 0.625 -2.222
H 2.390 0.541 -0.521
H -0.034 -0.882 -1.686
H -0.122 1.725 -1.694
H -1.447 2.483 0.143
H -2.352 0.771 1.676
H -0.705 0.963 2.223
H -1.104 -1.436 1.973
H -1.804 -1.208 0.376
H 1.096 -0.642 1.110

### O=S(=O)(c1cc2cscc2cn1)c1ncc[nH]1

conformer  shape                                  ΔE (kJ/mol)
1          O1-S2-C4-C5 128°; O1-S2-C13-N14 -176°  0.0
2          O1-S2-C4-C5 0°; O1-S2-C13-N14 176°     13.4

### COOC/C=C/Cc1ccccc1

conformer  shape                                                                                        ΔE (kJ/mol)
1          C1-O2-O3-C4 -119°; O2-O3-C4-C5 70°; O3-C4-C5-C6 -119°; C5-C6-C7-C8 -3°; C6-C7-C8-C9 90°      0.0
2          C1-O2-O3-C4 121°; O2-O3-C4-C5 -72°; O3-C4-C5-C6 113°; C5-C6-C7-C8 115°; C6-C7-C8-C9 100°     0.8
3          C1-O2-O3-C4 123°; O2-O3-C4-C5 175°; O3-C4-C5-C6 117°; C5-C6-C7-C8 120°; C6-C7-C8-C9 118°     3.9
4          C1-O2-O3-C4 -134°; O2-O3-C4-C5 70°; O3-C4-C5-C6 113°; C5-C6-C7-C8 117°; C6-C7-C8-C9 -59°     4.2
5          C1-O2-O3-C4 -120°; O2-O3-C4-C5 -174°; O3-C4-C5-C6 -117°; C5-C6-C7-C8 119°; C6-C7-C8-C9 -75°  4.8

### COOC/C=C\Cc1ccccc1

conformer  shape                                                                                       ΔE (kJ/mol)
1          C1-O2-O3-C4 121°; O2-O3-C4-C5 -71°; O3-C4-C5-C6 112°; C5-C6-C7-C8 -120°; C6-C7-C8-C9 93°    0.0
2          C1-O2-O3-C4 -112°; O2-O3-C4-C5 -178°; O3-C4-C5-C6 -90°; C5-C6-C7-C8 112°; C6-C7-C8-C9 119°  3.9
3          C1-O2-O3-C4 125°; O2-O3-C4-C5 -65°; O3-C4-C5-C6 -85°; C5-C6-C7-C8 109°; C6-C7-C8-C9 98°     4.0
4          C1-O2-O3-C4 -112°; O2-O3-C4-C5 177°; O3-C4-C5-C6 93°; C5-C6-C7-C8 -112°; C6-C7-C8-C9 -113°  4.3

### c1nnoc1CCC[C@@H]1CCCc2cnnnc21

conformer  shape                                                                     ΔE (kJ/mol)
1          O4-C5-C6-C7 -34°; C5-C6-C7-C8 -83°; C6-C7-C8-C9 75°; C7-C8-C9-C10 56°     0.0
2          O4-C5-C6-C7 56°; C5-C6-C7-C8 52°; C6-C7-C8-C9 56°; C7-C8-C9-C10 -176°     5.3
3          O4-C5-C6-C7 -83°; C5-C6-C7-C8 56°; C6-C7-C8-C9 56°; C7-C8-C9-C10 -175°    6.1
4          O4-C5-C6-C7 -58°; C5-C6-C7-C8 -62°; C6-C7-C8-C9 -177°; C7-C8-C9-C10 -62°  7.9
5          O4-C5-C6-C7 -75°; C5-C6-C7-C8 178°; C6-C7-C8-C9 58°; C7-C8-C9-C10 180°    8.1

### COC(=O)C(CCc1ccccc1)(OC)OC

conformer  shape                                                                                    ΔE (kJ/mol)
1          C1-O2-C3-O4 -5°; O2-C3-C5-C6 -52°; C3-C5-C6-C7 -67°; C5-C6-C7-C8 74°; C6-C7-C8-C9 -108°  0.0
2          C1-O2-C3-O4 4°; O2-C3-C5-C6 122°; C3-C5-C6-C7 -73°; C5-C6-C7-C8 68°; C6-C7-C8-C9 61°     2.0
3          C1-O2-C3-O4 1°; O2-C3-C5-C6 -65°; C3-C5-C6-C7 -53°; C5-C6-C7-C8 -178°; C6-C7-C8-C9 88°   3.9
4          C1-O2-C3-O4 0°; O2-C3-C5-C6 57°; C3-C5-C6-C7 60°; C5-C6-C7-C8 178°; C6-C7-C8-C9 83°      4.6
5          C1-O2-C3-O4 4°; O2-C3-C5-C6 101°; C3-C5-C6-C7 -65°; C5-C6-C7-C8 76°; C6-C7-C8-C9 44°     8.7